**Conformers of NC[C@@H]1C=C1c1ccc([N+](=O)[O-])cc1, calculated (gas phase, atoms numbered as in the SMILES, hydrogens last, ±0.4 kJ/mol)**

conformer	shape	relative energy (kJ/mol)
1	H15-N1-C2-C3 -177°; N1-C2-C3-C4 147°; C4-C5-C6-C7 -168°; C8-C9-N10-O11 -1°	0.00
2	H15-N1-C2-C3 58°; N1-C2-C3-C4 31°; C4-C5-C6-C7 -179°; C8-C9-N10-O11 0°	2.44
3	H15-N1-C2-C3 -176°; N1-C2-C3-C4 -89°; C4-C5-C6-C7 177°; C8-C9-N10-O11 180°	3.34
4	H15-N1-C2-C3 179°; N1-C2-C3-C4 24°; C4-C5-C6-C7 -179°; C8-C9-N10-O11 -180°	3.57
5	H15-N1-C2-C3 -177°; N1-C2-C3-C4 -79°; C4-C5-C6-C7 -1°; C8-C9-N10-O11 0°	5.94